Electron affinities of radicals (computed, gas phase, 298.15 K, ±0.02 eV)

radical,anion,electron affinity (eV)
[NH]c1ccc(C(F)(F)F)o1,[NH-]c1ccc(C(F)(F)F)o1,1.950